# Geometry and vibrations, computed (gas phase, Å, at the energy minimum)

## CC(=O)NC/N=C\C(=O)O, C5H8N2O3

18
CC(=O)NC/N=C\C(=O)O C5H8N2O3
H 1.221 -1.622 -2.770
C 0.341 0.715 2.144
C 0.978 -0.566 -2.683
H -0.774 -1.966 1.199
O -1.393 1.934 3.142
C -0.501 -1.006 0.768
H 0.336 -0.274 -3.511
N 0.532 -0.424 1.615
H 1.890 0.023 -2.744
H 0.493 -2.129 -0.725
H -1.401 -0.400 0.669
N 0.040 -1.251 -0.548
C 0.278 -0.229 -1.398
H -0.830 1.599 0.177
O -0.076 0.921 -1.153
O -1.359 1.977 0.921
H 1.119 1.102 2.796
C -0.894 1.595 2.101

Frequencies (harmonic, cm-1): 51, 67, 103, 109, 164, 196, 246, 309, 400, 419, 480, 530, 536, 622, 627, 690, 792, 875, 902, 935, 948, 1004, 1022, 1065, 1116, 1144, 1293, 1299, 1316, 1380, 1406, 1417, 1432, 1480, 1495, 1516, 1568, 1699, 1719, 1814, 3064, 3068, 3129, 3141, 3151, 3154, 3314, 3658
Zero-point energy: 88.4 kcal/mol
Entropy at 298.15 K (vibrations below 60 cm^-1 counted as 60): 417.8 J/(mol K)
Rotational constants (GHz): 2.897, 0.806, 0.693

## CC(=O)NC/N=C\Cl, C4H7ClN2O

15
CC(=O)NC/N=C\Cl C4H7ClN2O
Cl 1.747 -1.202 3.375
H -0.299 1.612 -3.058
H -0.833 -0.033 -3.373
C 0.181 0.225 -1.528
H 0.833 -1.320 0.629
C 0.117 -0.627 3.109
H -1.274 0.444 -0.074
O 1.331 -0.111 -1.757
C -0.746 0.731 -2.604
N -0.351 -0.267 2.006
H 1.357 0.329 0.943
C 0.477 -0.306 0.822
H -1.736 0.981 -2.230
N -0.334 0.158 -0.277
H -0.469 -0.612 4.016

Frequencies (harmonic, cm-1): 32, 44, 47, 92, 148, 204, 331, 372, 432, 445, 600, 632, 638, 781, 865, 961, 1003, 1047, 1059, 1063, 1176, 1263, 1265, 1332, 1393, 1414, 1481, 1491, 1506, 1545, 1709, 1741, 3035, 3059, 3074, 3146, 3148, 3206, 3665
Zero-point energy: 72.1 kcal/mol
Entropy at 298.15 K (vibrations below 60 cm^-1 counted as 60): 410.6 J/(mol K)
Rotational constants (GHz): 5.256, 0.650, 0.583

## CC(=O)NC/N=C/S(C)(=O)=O, C5H10N2O3S

21
CC(=O)NC/N=C/S(C)(=O)=O C5H10N2O3S
H 1.493 -2.591 -3.043
S 2.031 -0.767 -1.767
H -2.003 -0.221 1.583
H -2.789 2.060 -0.270
H 0.002 -1.164 2.393
C 0.102 -0.330 1.705
C 1.123 -2.242 -2.082
N -1.165 0.332 1.581
O -0.199 2.239 0.860
H 0.822 0.390 2.096
N 0.524 -0.866 0.407
H -2.609 3.196 1.063
C 1.438 -0.224 -0.181
H 1.937 0.676 0.185
H -3.367 1.612 1.344
O 3.413 -1.100 -1.583
H 0.066 -2.008 -2.133
H 1.330 -2.965 -1.300
C -1.213 1.602 1.072
O 1.654 0.226 -2.727
C -2.591 2.144 0.798

Frequencies (harmonic, cm-1): 20, 40, 52, 72, 108, 149, 160, 194, 262, 303, 320, 345, 380, 414, 446, 482, 524, 568, 608, 676, 723, 861, 889, 925, 975, 976, 1003, 1029, 1061, 1113, 1145, 1175, 1268, 1299, 1338, 1358, 1377, 1403, 1414, 1451, 1458, 1478, 1495, 1497, 1541, 1691, 1758, 3058, 3063, 3071, 3083, 3136, 3137, 3163, 3176, 3196, 3654
Zero-point energy: 102.3 kcal/mol
Entropy at 298.15 K (vibrations below 60 cm^-1 counted as 60): 473.5 J/(mol K)
Rotational constants (GHz): 1.970, 0.472, 0.446